## Computed enthalpies of homolysis (isolated molecules, 298.15 K, some bonds left out, machine-learned potential, ±0.02 eV)

### CC(C#N)CCO

{"bond": "C-C", "radicals_formed": "C[CH]CCO + [C]#N", "enthalpy_of_homolysis_ev": 5.225}
{"bond": "O-H", "radicals_formed": "CC(C#N)CC[O] + [H]", "enthalpy_of_homolysis_ev": 4.583}
{"bond": "C-H", "radicals_formed": "[CH2]C(C#N)CCO + [H]", "enthalpy_of_homolysis_ev": 4.467}
{"bond": "C-H", "radicals_formed": "CC(C#N)[CH]CO + [H]", "enthalpy_of_homolysis_ev": 4.417}
{"bond": "C-H", "radicals_formed": "CC(C#N)C[CH]O + [H]", "enthalpy_of_homolysis_ev": 4.151}
{"bond": "C-O", "radicals_formed": "[CH2]CC(C)C#N + [OH]", "enthalpy_of_homolysis_ev": 4.127}
{"bond": "C-H", "radicals_formed": "C[C](C#N)CCO + [H]", "enthalpy_of_homolysis_ev": 3.934}
{"bond": "C-C", "radicals_formed": "[CH2]C(C)C#N + [CH2]O", "enthalpy_of_homolysis_ev": 3.863}
{"bond": "C-C", "radicals_formed": "[CH3] + N#C[CH]CCO", "enthalpy_of_homolysis_ev": 3.595}
{"bond": "C-C", "radicals_formed": "C[CH]C#N + [CH2]CO", "enthalpy_of_homolysis_ev": 3.582}

### CCC1CC(F)CO1

{"bond": "C-F", "radicals_formed": "CCC1C[CH]CO1 + [F]", "enthalpy_of_homolysis_ev": 4.903}
{"bond": "C-H", "radicals_formed": "[CH2]CC1CC(F)CO1 + [H]", "enthalpy_of_homolysis_ev": 4.412}
{"bond": "C-H", "radicals_formed": "CCC1C[C](F)CO1 + [H]", "enthalpy_of_homolysis_ev": 4.371}
{"bond": "C-H", "radicals_formed": "C[CH]C1CC(F)CO1 + [H]", "enthalpy_of_homolysis_ev": 4.334}
{"bond": "C-H", "radicals_formed": "CCC1[CH]C(F)CO1 + [H]", "enthalpy_of_homolysis_ev": 4.331}
{"bond": "C-H", "radicals_formed": "CC[C]1CC(F)CO1 + [H]", "enthalpy_of_homolysis_ev": 4.081}
{"bond": "C-H", "radicals_formed": "CCC1CC(F)[CH]O1 + [H]", "enthalpy_of_homolysis_ev": 3.995}
{"bond": "C-C", "radicals_formed": "[CH3] + [CH2]C1CC(F)CO1", "enthalpy_of_homolysis_ev": 3.933}
{"bond": "C-C", "radicals_formed": "[CH2]C + FC1C[CH]OC1", "enthalpy_of_homolysis_ev": 3.746}

### CN(C)C(=O)CCC=O

{"bond": "C-H", "radicals_formed": "CN(C)C(=O)[CH]CC=O + [H]", "enthalpy_of_homolysis_ev": 4.160}
{"bond": "C-H", "radicals_formed": "[CH2]N(C)C(=O)CCC=O + [H]", "enthalpy_of_homolysis_ev": 3.997}
{"bond": "C-N", "radicals_formed": "C[N]C + O=[C]CCC=O", "enthalpy_of_homolysis_ev": 3.975}
{"bond": "C-H", "radicals_formed": "CN(C)C(=O)C[CH]C=O + [H]", "enthalpy_of_homolysis_ev": 3.972}
{"bond": "C-H", "radicals_formed": "CN(C)C(=O)CC[C]=O + [H]", "enthalpy_of_homolysis_ev": 3.907}
{"bond": "C-N", "radicals_formed": "[CH3] + C[N]C(=O)CCC=O", "enthalpy_of_homolysis_ev": 3.797}
{"bond": "C-C", "radicals_formed": "CN(C)[C]=O + [CH2]CC=O", "enthalpy_of_homolysis_ev": 3.743}
{"bond": "C-C", "radicals_formed": "[CH2]CC(=O)N(C)C + [CH]=O", "enthalpy_of_homolysis_ev": 3.703}
{"bond": "C-C", "radicals_formed": "[CH2]C(=O)N(C)C + [CH2]C=O", "enthalpy_of_homolysis_ev": 3.534}

### C=CCCCCl

{"bond": "C-H", "radicals_formed": "[CH]=CCCCCl + [H]", "enthalpy_of_homolysis_ev": 4.837}
{"bond": "C-H", "radicals_formed": "C=[C]CCCCl + [H]", "enthalpy_of_homolysis_ev": 4.669}
{"bond": "C-C", "radicals_formed": "[CH]=C + [CH2]CCCl", "enthalpy_of_homolysis_ev": 4.382}
{"bond": "C-H", "radicals_formed": "C=CC[CH]CCl + [H]", "enthalpy_of_homolysis_ev": 4.273}
{"bond": "C-H", "radicals_formed": "C=CCC[CH]Cl + [H]", "enthalpy_of_homolysis_ev": 4.251}
{"bond": "C-C", "radicals_formed": "[CH2]CC=C + [CH2]Cl", "enthalpy_of_homolysis_ev": 3.876}
{"bond": "C-H", "radicals_formed": "C=C[CH]CCCl + [H]", "enthalpy_of_homolysis_ev": 3.747}
{"bond": "C-Cl", "radicals_formed": "[CH2]CCC=C + [Cl]", "enthalpy_of_homolysis_ev": 3.714}
{"bond": "C-C", "radicals_formed": "[CH2]C=C + [CH2]CCl", "enthalpy_of_homolysis_ev": 3.256}

### C=CC1CCC=C1CF

{"bond": "C-H", "radicals_formed": "C=CC1CC[C]=C1CF + [H]", "enthalpy_of_homolysis_ev": 4.935}
{"bond": "C-H", "radicals_formed": "[CH]=CC1CCC=C1CF + [H]", "enthalpy_of_homolysis_ev": 4.829}
{"bond": "C-H", "radicals_formed": "C=[C]C1CCC=C1CF + [H]", "enthalpy_of_homolysis_ev": 4.676}
{"bond": "C-C", "radicals_formed": "C=CC1[C]=CCC1 + [CH2]F", "enthalpy_of_homolysis_ev": 4.636}
{"bond": "C-F", "radicals_formed": "[CH2]C1=CCCC1C=C + [F]", "enthalpy_of_homolysis_ev": 4.245}
{"bond": "C-H", "radicals_formed": "C=CC1[CH]CC=C1CF + [H]", "enthalpy_of_homolysis_ev": 4.214}
{"bond": "C-C", "radicals_formed": "[CH]=C + FCC1=CCC[CH]1", "enthalpy_of_homolysis_ev": 3.758}
{"bond": "C-H", "radicals_formed": "C=CC1CCC=C1[CH]F + [H]", "enthalpy_of_homolysis_ev": 3.678}
{"bond": "C-H", "radicals_formed": "C=CC1C[CH]C=C1CF + [H]", "enthalpy_of_homolysis_ev": 3.654}
{"bond": "C-H", "radicals_formed": "C=C[C]1CCC=C1CF + [H]", "enthalpy_of_homolysis_ev": 3.233}

### Cc1coc(CO)n1

{"bond": "C-H", "radicals_formed": "Cc1[c]oc(CO)n1 + [H]", "enthalpy_of_homolysis_ev": 5.276}
{"bond": "C-C", "radicals_formed": "[CH3] + OCc1n[c]co1", "enthalpy_of_homolysis_ev": 4.867}
{"bond": "C-C", "radicals_formed": "Cc1co[c]n1 + [CH2]O", "enthalpy_of_homolysis_ev": 4.695}
{"bond": "O-H", "radicals_formed": "Cc1coc(C[O])n1 + [H]", "enthalpy_of_homolysis_ev": 4.678}
{"bond": "C-H", "radicals_formed": "[CH2]c1coc(CO)n1 + [H]", "enthalpy_of_homolysis_ev": 3.946}
{"bond": "C-H", "radicals_formed": "Cc1coc([CH]O)n1 + [H]", "enthalpy_of_homolysis_ev": 3.540}
{"bond": "C-O", "radicals_formed": "[CH2]c1nc(C)co1 + [OH]", "enthalpy_of_homolysis_ev": 3.515}

### Oc1ccc(C2CC2)o1

{"bond": "C-H", "radicals_formed": "Oc1[c]cc(C2CC2)o1 + [H]", "enthalpy_of_homolysis_ev": 5.266}
{"bond": "C-H", "radicals_formed": "Oc1c[c]c(C2CC2)o1 + [H]", "enthalpy_of_homolysis_ev": 5.183}
{"bond": "C-O", "radicals_formed": "[OH] + [c]1ccc(C2CC2)o1", "enthalpy_of_homolysis_ev": 5.094}
{"bond": "C-H", "radicals_formed": "Oc1ccc(C2[CH]C2)o1 + [H]", "enthalpy_of_homolysis_ev": 4.728}
{"bond": "C-H", "radicals_formed": "Oc1ccc([C]2CC2)o1 + [H]", "enthalpy_of_homolysis_ev": 4.104}
{"bond": "O-H", "radicals_formed": "[O]c1ccc(C2CC2)o1 + [H]", "enthalpy_of_homolysis_ev": 2.736}